# Computed enthalpies of isomers of C12H16N2S (isolated molecules, 298.15 K, ±0.7 kcal/mol)

{"isomer": "C=C[C@@H](S/C=C/c1ccncc1)N(C)C", "relative_enthalpy_kcal_per_mol": 57.7}
{"isomer": "S=C(NCc1ccccc1)NC1CCC1", "relative_enthalpy_kcal_per_mol": 27.9}
{"isomer": "Cc1ccc(NC(=S)NC2CCC2)cc1", "relative_enthalpy_kcal_per_mol": 25.0}
{"isomer": "CSc1nc2ccc(C(C)(C)C)cc2[nH]1", "relative_enthalpy_kcal_per_mol": 1.8}
{"isomer": "CSc1ccc2nc(C(C)(C)C)[nH]c2c1", "relative_enthalpy_kcal_per_mol": 0.0}